Bonds broken and formed (computed, isolated molecules, 298.15 K, bond dissociation enthalpies in kJ/mol, machine-learned potential, ±2 kJ/mol):

COC(O)(CO)COC(F)(F)F + hydrogen bromide (Br) -> OCBr + COC(O)COC(F)(F)F: ΔH 40.3 kJ/mol
  broken: C-C in COC(O)(CO)COC(F)(F)F 364.2, Br-H in hydrogen bromide (Br) 364.7
  formed: C-Br in OCBr 287.5, C-H in COC(O)COC(F)(F)F 401.1